**Vibrations of CC(=O)NC/C=N\CF, C5H9FN2O (computed, isolated molecules, harmonic)**

Harmonic vibrations (cm^-1): 30, 46, 69, 92, 111, 201, 272, 305, 394, 422, 471, 538, 616, 656, 717, 859, 894, 926, 971, 1009, 1049, 1060, 1089, 1103, 1145, 1279, 1302, 1313, 1397, 1408, 1413, 1428, 1478, 1481, 1494, 1497, 1546, 1743, 1748, 3059, 3077, 3095, 3133, 3133, 3143, 3152, 3157, 3666
Zero-point energy: 384 kJ/mol
Entropy at 298.15 K (vibrations below 60 cm^-1 counted as 60): 419.7 J/(mol K)
Rotational constants (GHz): 2.805, 1.001, 0.872